Computed bond lengths and angles of OC[C@@H](O)/C=C\CF (gas phase, atoms numbered as in the SMILES, hydrogens last)

bond: length (Å)
O1-C2: 1.412
C2-C3: 1.516
C3-O4: 1.427
C3-C5: 1.503
C5=C6: 1.335
C6-C7: 1.497
C7-F8: 1.404

angle: value (degrees)
O1-C2-C3: 111.3
C2-C3-O4: 105.1
C2-C3-C5: 111.9
O4-C3-C5: 111.0
C3-C5-C6: 123.8
C5-C6-C7: 123.2
C6-C7-F8: 110.2